Computed reaction energies (isolated molecules, 298.15 K, machine-learned potential, ±0.8 kcal/mol)

reaction: type; reaction enthalpy (kcal/mol); Gibbs energy of reaction (kcal/mol); log10 K
C=CC(SC=CC(=O)OC)C(C)(O)OC -> C=CC(SC=CC(=O)OC)C(C)=O + methanol, CO: reverse of the addition of methanol to the carbonyl group; 10.3; -3.2; 2.3
C=CC(SC(Cl)CC(=O)OC)C(C)=O -> C=CC(SC=CC(=O)OC)C(C)=O + hydrogen chloride, Cl: reverse of the addition of hydrogen chloride to the C=C bond; 9.7; -1.0; 0.8
propene, C=CC + COC(=O)C=CSCC(C)=O -> C=CC(SC=CC(=O)OC)C(C)=O + methane, C: reverse of the exchange of groups with methane; -4.6; -1.7; 1.2
C=CC(Cl)(SC=CC(=O)OC)C(C)=O + hydrogen chloride, Cl -> C=CC(SC=CC(=O)OC)C(C)=O + chlorine, ClCl: reverse of the chlorination of a saturated carbon; 25.2; 24.7; -18.1
C=CC(SC=CC(=O)OC)S(=O)(=O)CCl + hydrogen chloride, Cl -> C=CC(SC=CC(=O)OC)S(C)(=O)=O + chlorine, ClCl: reverse of the chlorination of a saturated carbon; 20.4; 20.2; -14.8
COC(=O)C=CSC(CCBr)S(C)(=O)=O -> C=CC(SC=CC(=O)OC)S(C)(=O)=O + hydrogen bromide, Br: reverse of the addition of hydrogen bromide to the C=C bond; 12.8; 2.4; -1.8
C=CC(SCC(Cl)C(=O)OC)S(C)(=O)=O -> C=CC(SC=CC(=O)OC)S(C)(=O)=O + hydrogen chloride, Cl: reverse of the addition of hydrogen chloride to the C=C bond; 7.8; -3.0; 2.2
C=CC(SC=CC(=O)O)S(C)(=O)=O + methanol, CO -> C=CC(SC=CC(=O)OC)S(C)(=O)=O + water, O: reverse of the hydrolysis of the C(=O)-O bond; -7.0; -5.1; 3.8
C=CC(SC=CC(C)C)c1ccc(F)cc1[N+](=O)[O-] + water, O -> C=CC(SC=CC(C)C)c1ccc(F)cc1 + nitric acid, O[N+](=O)[O-]: reverse of the nitration of the aromatic ring with nitric acid; 25.6; 23.4; -17.2
CCC(SC=CC(C)C)c1ccc(F)cc1 -> C=CC(SC=CC(C)C)c1ccc(F)cc1 + hydrogen, [H][H]: reverse of the hydrogenation of the C=C bond; 31.4; 22.4; -16.4
C=CC(SC=CC(C)C)c1ccc(F)cc1Cl + hydrogen chloride, Cl -> C=CC(SC=CC(C)C)c1ccc(F)cc1 + chlorine, ClCl: reverse of the chlorination of the aromatic ring; 28.8; 27.5; -20.2
CC(C)C=CSC(c1ccc(F)cc1)C(C)Cl -> C=CC(SC=CC(C)C)c1ccc(F)cc1 + hydrogen chloride, Cl: reverse of the addition of hydrogen chloride to the C=C bond; 16.8; 5.1; -3.8
C=CC(SCC(Br)C(F)(F)F)S(C)(=O)=O -> C=CC(SC=CC(F)(F)F)S(C)(=O)=O + hydrogen bromide, Br: reverse of the addition of hydrogen bromide to the C=C bond; 15.7; 3.8; -2.8
C=CSC(C=C)S(C)(=O)=O + CC(F)(F)F -> C=CC(SC=CC(F)(F)F)S(C)(=O)=O + methane, C: reverse of the exchange of groups with methane; 1.6; 3.2; -2.4
C=CC(SCCC(F)(F)F)S(C)(=O)=O -> C=CC(SC=CC(F)(F)F)S(C)(=O)=O + hydrogen, [H][H]: reverse of the hydrogenation of the C=C bond; 32.5; 23.2; -17.0
CC(Cl)C(SC=CC(F)(F)F)S(C)(=O)=O -> C=CC(SC=CC(F)(F)F)S(C)(=O)=O + hydrogen chloride, Cl: reverse of the addition of hydrogen chloride to the C=C bond; 14.7; 3.0; -2.2
C=CC(C=C)SC=CC(F)F + ethane, CC -> C=CC(SC=CC(F)F)C(=C)C + methane, C: reverse of the exchange of groups with methane; -6.1; -5.1; 3.8
C=C(C)C(CCCl)SC=CC(F)F -> C=CC(SC=CC(F)F)C(=C)C + hydrogen chloride, Cl: reverse of the addition of hydrogen chloride to the C=C bond; 14.6; 3.4; -2.5
C=C(C)C(SC=CC(F)F)C(C)Cl -> C=CC(SC=CC(F)F)C(=C)C + hydrogen chloride, Cl: reverse of the addition of hydrogen chloride to the C=C bond; 15.6; 4.1; -3.0
C=C(C)C(SC=CC(F)F)C(C)O -> C=CC(SC=CC(F)F)C(=C)C + water, O: reverse of the addition of water to the C=C bond; 12.5; 0.8; -0.6
C=CSC(C=C)B(O)O + ethane, CC -> C=CC(SC=CC)B(O)O + methane, C: reverse of the exchange of groups with methane; -5.5; -4.8; 3.5
CC=CSC(B(O)O)C(C)O -> C=CC(SC=CC)B(O)O + water, O: reverse of the addition of water to the C=C bond; 13.1; 0.9; -0.6
C=CC(SC(Br)CC)B(O)O -> C=CC(SC=CC)B(O)O + hydrogen bromide, Br: reverse of the addition of hydrogen bromide to the C=C bond; 17.1; 5.6; -4.1
C=CC(SC=CCCl)B(O)O + hydrogen chloride, Cl -> C=CC(SC=CC)B(O)O + chlorine, ClCl: reverse of the chlorination of a saturated carbon; 26.9; 26.2; -19.2